Calculated geometry (gas phase, Å, at the energy minimum)

29
C11H14O2S2
C -0.4190 -2.0711 0.4189
H 2.2315 -1.2973 2.3631
C -0.0703 -1.3635 -0.7269
H 0.1926 -2.2500 3.6764
C 0.4009 -2.0646 1.5453
S 1.6159 2.8948 -1.2767
H -0.7404 0.9842 0.4763
O -3.1977 0.9360 -0.8558
C 1.4606 0.2122 -1.9755
C 1.5827 -1.3228 1.4969
S -2.5241 2.2118 -0.5306
C 1.9344 -0.6125 0.3569
H -1.8985 1.6575 1.6508
C 0.8310 1.5691 -1.8049
H 1.0641 -0.2452 -2.8818
H -1.9470 2.6969 -2.7588
H -0.6829 2.7327 0.8986
H 2.5358 0.3330 -2.0667
H -1.0056 -3.1550 2.7496
C 1.1128 -0.6310 -0.7695
H 0.6518 -3.7401 2.8654
C -1.3422 2.5684 -1.8644
C -1.3209 1.8626 0.7529
C 0.0366 -2.8442 2.7770
H -0.7374 -1.3586 -1.5785
H -0.7902 3.4753 -1.6179
O -0.4727 1.4762 -2.1006
H 2.8460 -0.0288 0.3426
H -1.3477 -2.6260 0.4378

Structure: Cc1ccc(CC(=S)OC[S@](C)=O)cc1

29
C12H6ClF3N6O
C 0.3124 1.3175 0.5519
F -3.7452 3.0275 2.9470
C -0.6332 -1.5594 -2.9137
N -0.9257 3.4198 3.1682
F -4.1181 0.9302 2.6871
H 3.6011 -4.4738 -2.6647
H 3.2283 -2.8763 -0.7780
H 1.6497 -1.0593 0.2036
H -1.8795 -0.0746 -2.0150
H -1.2550 -1.7319 -3.7800
C 1.3877 -2.1357 -1.6586
N 1.9038 -3.9545 -3.6986
C -0.1186 -0.4441 -0.8305
N -0.5459 0.4946 0.1285
C 1.0314 -1.1791 -0.6769
O -2.1653 1.6560 2.1647
C 2.7410 -3.8214 -2.6358
C -3.2189 1.8228 3.0384
C 0.3461 3.8182 2.8728
H 1.3392 1.4260 0.2080
Cl 1.0894 5.0977 3.6942
C -0.9697 -0.6533 -1.9506
N 0.9598 3.1587 1.9238
N 0.8321 -3.2201 -3.7710
N 0.0071 2.2388 1.5586
C -1.0912 2.4376 2.3291
F -2.8535 1.6034 4.2867
C 0.5570 -2.3208 -2.7854
C 2.5336 -2.9441 -1.6039

Structure: FC(F)(F)Oc1nc(Cl)nn1/C=N/c1ccc2nnccc2c1

29
C12H6ClF3N6O
C 2.0644 -3.0573 -0.8473
N 1.5941 -2.6653 0.3707
C 1.7747 -1.3757 0.3101
C -1.6169 0.7069 -0.6354
C 2.6485 0.2795 -1.4135
C -1.8390 1.6539 0.3886
N 2.3137 -0.9900 -0.8652
F 0.6398 0.2838 3.0588
F -0.4181 -1.2163 1.9386
C 0.7710 -0.8066 2.3366
H 3.5787 0.2498 -1.9658
C -0.7758 2.4904 0.8145
C -2.7247 -0.0773 -0.9940
F 1.3299 -1.7471 3.0692
N 1.9749 1.3421 -1.3324
N -4.0527 1.0694 0.6581
C 0.6894 1.3883 -0.7581
C -3.8988 0.1393 -0.3221
H -0.9780 3.2142 1.5904
C 0.4576 2.3685 0.2441
O 1.5648 -0.4550 1.2637
H -2.6517 -0.8303 -1.7668
H 1.2819 2.9980 0.5463
H -0.1562 -0.1375 -1.9969
C -0.3283 0.5844 -1.2084
H -4.7910 -0.4302 -0.5361
N -3.0436 1.8141 1.0040
N 2.5281 -2.1115 -1.6285
Cl 2.0632 -4.6824 -1.3232

Structure: FC(F)(F)Oc1nc(Cl)nn1/C=N\c1ccc2nnccc2c1

31
C13H13FO4
H -0.4914 -2.2981 4.1272
O -0.6309 0.7831 0.0089
C -0.0891 -0.7457 2.6758
H 0.8741 2.3216 2.5847
H -1.1814 3.6071 2.5111
C 0.7592 -0.3098 1.6580
C 0.4705 0.9769 0.9217
C -1.0134 2.8053 1.8077
C -0.5413 0.8238 -4.1222
H -2.1091 -0.8239 -1.5419
H 0.4137 1.2645 -5.6607
H -1.7809 2.5999 1.0769
H 2.9682 -2.9031 1.7038
H -0.9417 -0.1412 2.9545
C -0.3188 0.2237 -1.1700
H -2.0873 -0.6003 -4.0047
C -1.1945 -0.3427 -3.4337
H -2.1780 0.8836 -1.9464
O 0.0322 0.4613 -5.2845
H -0.5197 -1.1945 -3.4856
H 1.3480 1.2468 0.3330
C 0.1521 -1.9434 3.3359
O -0.5389 1.9570 -3.7184
C 1.8589 -1.0882 1.3063
C 0.1151 2.1019 1.8433
C -1.5536 -0.0056 -2.0017
C 2.1201 -2.2867 1.9621
F 1.4983 -3.8465 3.6004
H 2.5031 -0.7634 0.5013
C 1.2570 -2.6891 2.9634
O 0.7993 -0.0741 -1.5062

Structure: C=C[C@H](OC(=O)CCC(=O)O)c1ccc(F)cc1

23
C7H9F3O4
O 1.1383 0.0499 -1.9482
O 0.9632 0.0090 0.3187
F 2.6562 0.7667 -3.3022
O -1.4985 -1.2909 1.3269
H -0.1182 1.2873 -0.8649
H 2.4838 0.2622 2.3476
H -1.3827 -0.5500 -1.9694
H 1.0543 -0.6186 2.8801
H 1.2793 1.0717 3.3904
H -3.5667 -1.6898 1.0387
H -2.4100 -2.7725 0.1064
C -0.8803 -0.7405 -1.0199
H -0.4495 -1.7414 -1.0483
C 0.2412 0.2603 -0.8717
H -2.3189 0.3338 0.2612
C -1.8676 -0.6402 0.1068
C 1.4279 0.3609 2.5863
C -2.5968 -1.8146 0.5759
F 0.9923 2.0656 -2.8757
F 2.4914 1.7316 -1.3817
C 1.8102 1.1403 -2.3627
O -0.1163 1.7143 1.3257
C 0.6675 0.8048 1.3801

Structure: CC(=O)O[C@H](C[C@H]1CO1)OC(F)(F)F

23
C7H9F3O4
O -0.8288 0.9232 -2.0848
H -3.1148 1.8576 -1.3539
F 3.0337 1.6882 2.2013
H -1.0811 -3.7166 0.9929
O -1.4672 -1.7216 0.3721
H -0.7969 -3.3699 -0.7895
H 0.2484 -1.6814 1.6060
F 3.3492 1.7250 0.0710
C -0.8337 -2.9952 0.2259
H -2.9879 0.7548 0.0388
F 1.6768 2.7619 0.9169
H 1.3603 0.8858 -1.0444
O -0.3454 0.9391 0.1095
C -1.1693 1.1264 -0.9486
C 0.7879 -1.1217 -0.4624
H 0.3304 -1.2544 -1.4415
C 0.9147 0.3638 -0.2000
O 1.7013 0.5301 0.9659
C -0.0524 -1.8107 0.5729
C -2.5174 1.5804 -0.4932
H -2.4220 2.4156 0.1962
H 1.7921 -1.5460 -0.4846
C 2.4223 1.6655 1.0333

Structure: CC(=O)O[C@H](C[C@@H]1CO1)OC(F)(F)F